Tautomers (calculated, isolated molecules, 298.15 K, ±0.4 to 0.9 kcal/mol):

{"tautomer_a": "C#CCOC(=O)C(N)[N+](=O)[O-]", "tautomer_b": "C#CCOC(O)C(=N)[N+](=O)[O-]", "delta_h_a_to_b_kcal_per_mol": 24.4, "delta_g_a_to_b_kcal_per_mol": 24.9}
{"tautomer_a": "C#CCOC(=O)C(N)[N+](=O)[O-]", "tautomer_b": "C#CCOC(O)=C(N)[N+](=O)[O-]", "delta_h_a_to_b_kcal_per_mol": 14.7, "delta_g_a_to_b_kcal_per_mol": 15.4}
{"tautomer_a": "C#CCOC(=O)C(N)[N+](=O)[O-]", "tautomer_b": "C#CCOC(=O)C(N)=[N+]([O-])O", "delta_h_a_to_b_kcal_per_mol": 5.7, "delta_g_a_to_b_kcal_per_mol": 6.7}
{"tautomer_a": "CC(=O)c1nc2ccc(C(F)(F)F)cc2[nH]1", "tautomer_b": "CC(=O)C1N=c2ccc(C(F)(F)F)cc2=N1", "delta_h_a_to_b_kcal_per_mol": 38.1, "delta_g_a_to_b_kcal_per_mol": 37.8}
{"tautomer_a": "CC(=O)c1nc2ccc(C(F)(F)F)cc2[nH]1", "tautomer_b": "C=C(O)c1nc2cc(C(F)(F)F)ccc2[nH]1", "delta_h_a_to_b_kcal_per_mol": 10.5, "delta_g_a_to_b_kcal_per_mol": 11.3}
{"tautomer_a": "CC(=O)c1nc2ccc(C(F)(F)F)cc2[nH]1", "tautomer_b": "CC(O)=C1N=c2ccc(C(F)(F)F)cc2=N1", "delta_h_a_to_b_kcal_per_mol": 22.4, "delta_g_a_to_b_kcal_per_mol": 23.0}
{"tautomer_a": "CC(=O)c1nc2ccc(C(F)(F)F)cc2[nH]1", "tautomer_b": "CC(=O)c1nc2cc(C(F)(F)F)ccc2[nH]1", "delta_h_a_to_b_kcal_per_mol": -0.2, "delta_g_a_to_b_kcal_per_mol": -0.2}
{"tautomer_a": "Nc1ncccc1[N+](=O)[O-]", "tautomer_b": "N=c1[nH]cccc1[N+](=O)[O-]", "delta_h_a_to_b_kcal_per_mol": 17.0, "delta_g_a_to_b_kcal_per_mol": 17.2}
{"tautomer_a": "O=C1OCCC1Oc1ccccc1", "tautomer_b": "OC1=C(Oc2ccccc2)CCO1", "delta_h_a_to_b_kcal_per_mol": 25.1, "delta_g_a_to_b_kcal_per_mol": 24.4}
{"tautomer_a": "C=COCCC(=O)O", "tautomer_b": "C=COCC=C(O)O", "delta_h_a_to_b_kcal_per_mol": 23.6, "delta_g_a_to_b_kcal_per_mol": 23.8}
{"tautomer_a": "COC1CC(Br)OC1=O", "tautomer_b": "COC1=C(O)OC(Br)C1", "delta_h_a_to_b_kcal_per_mol": 25.2, "delta_g_a_to_b_kcal_per_mol": 24.7}
{"tautomer_a": "CC(=O)Nc1cc(OC(=O)C2CCCOC2)cnn1", "tautomer_b": "C=C(O)N=c1cc(OC(=O)C2CCCOC2)cn[nH]1", "delta_h_a_to_b_kcal_per_mol": 29.0, "delta_g_a_to_b_kcal_per_mol": 30.4}
{"tautomer_a": "CC(=O)Nc1cc(OC(=O)C2CCCOC2)cnn1", "tautomer_b": "CC(=O)N=c1cc(OC(O)=C2CCCOC2)cn[nH]1", "delta_h_a_to_b_kcal_per_mol": 26.7, "delta_g_a_to_b_kcal_per_mol": 27.1}
{"tautomer_a": "CC(=O)Nc1cc(OC(=O)C2CCCOC2)cnn1", "tautomer_b": "CC(=O)Nc1cc(OC(O)=C2CCCOC2)cnn1", "delta_h_a_to_b_kcal_per_mol": 22.6, "delta_g_a_to_b_kcal_per_mol": 22.5}
{"tautomer_a": "CN(C)c1c(C(=O)n2ccnn2)ccc2c1CCCC2C#N", "tautomer_b": "CN(C)C1=C2CCCC(C#N)=C2C=CC1C(=O)n1ccnn1", "delta_h_a_to_b_kcal_per_mol": 17.0, "delta_g_a_to_b_kcal_per_mol": 17.1}
{"tautomer_a": "CN(C)c1c(C(=O)n2ccnn2)ccc2c1CCCC2C#N", "tautomer_b": "CN(C)c1c2c(ccc1=C(O)n1ccnn1)=C(C#N)CCC2", "delta_h_a_to_b_kcal_per_mol": 19.7, "delta_g_a_to_b_kcal_per_mol": 20.1}